Computed heats of reaction (gas phase, 298.15 K, ±0.6 kcal/mol)

{"reaction": "CC1CN(C(C)C)CCO1 + ClCl (chlorine) -> CC1CN(C(C)CCl)CCO1 + Cl (hydrogen chloride)", "type": "chlorination of a saturated carbon", "delta_h_kcal_per_mol": -28.3}
{"reaction": "CC1CN(C(C)C)CCO1 + C (methane) -> CC (ethane) + CCN1CCOC(C)C1", "type": "exchange of groups with methane", "delta_h_kcal_per_mol": 3.4}
{"reaction": "CC1CN(C(C)C)CCO1 + ClCl (chlorine) -> CC(C)N1CCOC(C)(Cl)C1 + Cl (hydrogen chloride)", "type": "chlorination of a saturated carbon", "delta_h_kcal_per_mol": -34.2}
{"reaction": "c1cc(C2CCN=N2)ccn1 + O[N+](=O)[O-] (nitric acid) -> O=[N+]([O-])c1cc(C2CCN=N2)ccn1 + O (water)", "type": "nitration of the aromatic ring with nitric acid", "delta_h_kcal_per_mol": -28.8}
{"reaction": "c1cc(C2CCN=N2)ccn1 + O[N+](=O)[O-] (nitric acid) -> O=[N+]([O-])c1cnccc1C1CCN=N1 + O (water)", "type": "nitration of the aromatic ring with nitric acid", "delta_h_kcal_per_mol": -27.0}
{"reaction": "c1cc(C2CCN=N2)ccn1 + ClCl (chlorine) -> ClC1(c2ccncc2)CCN=N1 + Cl (hydrogen chloride)", "type": "chlorination of a saturated carbon", "delta_h_kcal_per_mol": -29.1}
{"reaction": "c1cc(C2CCN=N2)ccn1 + ClCl (chlorine) -> ClC1CN=NC1c1ccncc1 + Cl (hydrogen chloride)", "type": "chlorination of a saturated carbon", "delta_h_kcal_per_mol": -28.2}
{"reaction": "O=CC1CN1CO + O (water) -> OCN1CC1C(O)O", "type": "hydration of the carbonyl group", "delta_h_kcal_per_mol": -9.3}
{"reaction": "O=CC1CN1CO + NO (hydroxylamine) -> OCN1CC1C=NO + O (water)", "type": "oxime formation", "delta_h_kcal_per_mol": -12.9}
{"reaction": "O=CC1CN1CO + OO (hydrogen peroxide) -> O=C(O)C1CN1CO + O (water)", "type": "oxidation of the C(=O)-H group with hydrogen peroxide", "delta_h_kcal_per_mol": -87.2}
{"reaction": "O=CC1CN1CO + CN (methylamine) -> CN=CC1CN1CO + O (water)", "type": "imine formation with methylamine", "delta_h_kcal_per_mol": -5.5}
{"reaction": "O=Cc1c[nH]c(Br)n1 + [H][H] (hydrogen) -> OCc1c[nH]c(Br)n1", "type": "hydrogenation of the C=O bond", "delta_h_kcal_per_mol": -15.2}
{"reaction": "O=Cc1c[nH]c(Br)n1 + CO (methanol) -> COC(O)c1c[nH]c(Br)n1", "type": "addition of methanol to the carbonyl group", "delta_h_kcal_per_mol": -8.6}
{"reaction": "O=Cc1c[nH]c(Br)n1 + O (water) -> OC(O)c1c[nH]c(Br)n1", "type": "hydration of the carbonyl group", "delta_h_kcal_per_mol": -3.6}
{"reaction": "O=Cc1c[nH]c(Br)n1 + OO (hydrogen peroxide) -> O=C(O)c1c[nH]c(Br)n1 + O (water)", "type": "oxidation of the C(=O)-H group with hydrogen peroxide", "delta_h_kcal_per_mol": -86.9}